# Enthalpies of homolysis, computed (isolated molecules, 298.15 K, machine-learned potential, ±0.5 kcal/mol)

## COC(Cc1ccccc1)=NCC1CC1

| bond | radicals formed | enthalpy of homolysis (kcal/mol) |
| --- | --- | --- |
| C-H | COC(Cc1cc[c]cc1)=NCC1CC1 + hydrogen atom, [H] | 113.0 |
| C-H | COC(Cc1c[c]ccc1)=NCC1CC1 + hydrogen atom, [H] | 112.6 |
| C-H | COC(Cc1[c]cccc1)=NCC1CC1 + hydrogen atom, [H] | 112.6 |
| C-H | COC(Cc1ccccc1)=NCC1[CH]C1 + hydrogen atom, [H] | 108.7 |
| C-H | COC(Cc1ccccc1)=NC[C]1CC1 + hydrogen atom, [H] | 107.3 |
| C-H | [CH2]OC(Cc1ccccc1)=NCC1CC1 + hydrogen atom, [H] | 98.9 |
| C-O | methoxy radical, C[O] + [C](Cc1ccccc1)=NCC1CC1 | 97.3 |
| C-C | [CH2]C(=NCC1CC1)OC + phenyl radical, [c]1ccccc1 | 96.8 |
| C-C | [CH2]N=C(Cc1ccccc1)OC + [CH]1CC1 | 89.1 |
| C-H | COC([CH]c1ccccc1)=NCC1CC1 + hydrogen atom, [H] | 86.0 |
| C-H | COC(Cc1ccccc1)=N[CH]C1CC1 + hydrogen atom, [H] | 85.9 |
| C-C | CO[C]=NCC1CC1 + benzyl radical, [CH2]c1ccccc1 | 82.5 |
| C-N | COC(=[N])Cc1ccccc1 + [CH2]C1CC1 | 78.6 |
| C-O | methyl radical, [CH3] + [O]C(Cc1ccccc1)=NCC1CC1 | 73.1 |

## CC(=O)OC(=O)CCC(=O)c1ccc(C#N)cc1

| bond | radicals formed | enthalpy of homolysis (kcal/mol) |
| --- | --- | --- |
| C-C | CC(=O)OC(=O)CCC(=O)c1cc[c]cc1 + [C]#N | 132.4 |
| C-H | CC(=O)OC(=O)CCC(=O)c1c[c]c(C#N)cc1 + hydrogen atom, [H] | 114.7 |
| C-H | CC(=O)OC(=O)CCC(=O)c1[c]cc(C#N)cc1 + hydrogen atom, [H] | 114.4 |
| C-C | CC(=O)OC(=O)CC[C]=O + N#Cc1cc[c]cc1 | 99.1 |
| C-H | [CH2]C(=O)OC(=O)CCC(=O)c1ccc(C#N)cc1 + hydrogen atom, [H] | 97.6 |
| C-H | CC(=O)OC(=O)[CH]CC(=O)c1ccc(C#N)cc1 + hydrogen atom, [H] | 95.3 |
| C-H | CC(=O)OC(=O)C[CH]C(=O)c1ccc(C#N)cc1 + hydrogen atom, [H] | 94.7 |
| C-C | CC(=O)O[C]=O + [CH2]CC(=O)c1ccc(C#N)cc1 | 91.8 |
| C-C | methyl radical, [CH3] + N#Cc1ccc(C(=O)CCC(=O)O[C]=O)cc1 | 91.7 |
| C-O | acetyl radical, C[C]=O + N#Cc1ccc(C(=O)CCC([O])=O)cc1 | 91.5 |
| C-O | CC([O])=O + N#Cc1ccc(C(=O)CC[C]=O)cc1 | 91.2 |
| C-C | [CH2]CC(=O)OC(C)=O + N#Cc1ccc([C]=O)cc1 | 87.2 |
| C-C | [CH2]C(=O)OC(C)=O + [CH2]C(=O)c1ccc(C#N)cc1 | 81.9 |

## N#Cc1cc2cccc(O)c2[nH]1

| bond | radicals formed | enthalpy of homolysis (kcal/mol) |
| --- | --- | --- |
| C-C | [C]#N + Oc1cccc2c[c][nH]c12 | 139.6 |
| C-H | N#Cc1[c]c2cccc(O)c2[nH]1 + hydrogen atom, [H] | 121.0 |
| C-H | N#Cc1cc2[c]ccc(O)c2[nH]1 + hydrogen atom, [H] | 114.5 |
| C-H | N#Cc1cc2cc[c]c(O)c2[nH]1 + hydrogen atom, [H] | 114.0 |
| C-H | N#Cc1cc2c[c]cc(O)c2[nH]1 + hydrogen atom, [H] | 113.3 |
| C-O | N#Cc1cc2ccc[c]c2[nH]1 + hydroxyl radical, [OH] | 112.5 |
| N-H | N#CC1=Cc2cccc(O)c2[N]1 + hydrogen atom, [H] | 88.4 |
| O-H | N#Cc1cc2cccc([O])c2[nH]1 + hydrogen atom, [H] | 81.4 |

## C=CCC(C)CC(C)(C)C

| bond | radicals formed | enthalpy of homolysis (kcal/mol) |
| --- | --- | --- |
| C-H | [CH]=CCC(C)CC(C)(C)C + hydrogen atom, [H] | 111.1 |
| C-H | C=[C]CC(C)CC(C)(C)C + hydrogen atom, [H] | 107.6 |
| C-H | [CH2]C(CC=C)CC(C)(C)C + hydrogen atom, [H] | 101.8 |
| C-H | [CH2]C(C)(C)CC(C)CC=C + hydrogen atom, [H] | 101.7 |
| C-C | vinyl radical, [CH]=C + [CH2]C(C)CC(C)(C)C | 100.5 |
| C-H | C=CCC(C)[CH]C(C)(C)C + hydrogen atom, [H] | 97.9 |
| C-H | C=CC[C](C)CC(C)(C)C + hydrogen atom, [H] | 95.3 |
| C-C | C=CC[CH]CC(C)(C)C + methyl radical, [CH3] | 86.5 |
| C-C | C=CC[CH]C + [CH2]C(C)(C)C | 86.3 |
| C-C | C=CCC(C)C[C](C)C + methyl radical, [CH3] | 85.1 |
| C-H | C=C[CH]C(C)CC(C)(C)C + hydrogen atom, [H] | 84.7 |
| C-C | [CH2]C(C)CC=C + tert-butyl radical, C[C](C)C | 84.3 |
| C-C | allyl radical, [CH2]C=C + C[CH]CC(C)(C)C | 71.3 |

## C=C=CCc1ccc(OC)cc1

| bond | radicals formed | enthalpy of homolysis (kcal/mol) |
| --- | --- | --- |
| C-H | C=C=CCc1c[c]c(OC)cc1 + hydrogen atom, [H] | 112.5 |
| C-H | C=C=CCc1[c]cc(OC)cc1 + hydrogen atom, [H] | 112.4 |
| C-O | C=C=CCc1cc[c]cc1 + methoxy radical, C[O] | 101.7 |
| C-H | [CH2]Oc1ccc(CC=C=C)cc1 + hydrogen atom, [H] | 97.5 |
| C-C | [CH2]C=C=C + COc1cc[c]cc1 | 90.6 |
| C-H | [CH]=C=CCc1ccc(OC)cc1 + hydrogen atom, [H] | 90.0 |
| C-H | C=C=[C]Cc1ccc(OC)cc1 + hydrogen atom, [H] | 88.5 |
| C-H | C=C=C[CH]c1ccc(OC)cc1 + hydrogen atom, [H] | 80.0 |
| C-C | [CH]=C=C + [CH2]c1ccc(OC)cc1 | 66.9 |
| C-O | C=C=CCc1ccc([O])cc1 + methyl radical, [CH3] | 63.7 |